## Tautomers, calculated (isolated molecules, 298.15 K, machine-learned potential, ±0.3 kcal/mol)

tautomer A,tautomer B,ΔH (A to B) (kcal/mol),ΔG (A to B) (kcal/mol)
N#CC=CCC=O,N#CC=CC=CO,1.8,2.2
Fc1cncc(S)c1,FC1=CC(=S)CN=C1,23.3,23.1